Conformers (computed, gas phase, atoms numbered as in the SMILES, hydrogens last, ±0.1 kcal/mol)

C#C[C@H]1CC(=O)N(SC)C1:

conformer: shape; energy above the lowest (kcal/mol)
1: C5-N7-S8-C9 69°; 0.00
2: C5-N7-S8-C9 -83°; 0.50
3: C5-N7-S8-C9 83°; 0.78
4: C5-N7-S8-C9 -69°; 0.86

C#C[C@H]1CNC(=O)C1:

1: differs in other angles; 0.00
2: differs in other angles; 0.86